# Reaction energies, computed (isolated molecules, 298.15 K, ±3 kJ/mol)

| reaction | heat of reaction (kJ/mol) | Gibbs energy of reaction (kJ/mol) |
| --- | --- | --- |
| CC#CCOP(=O)(O)OC + O → CC#CCOP(=O)(O)O + CO | 12 | 8 |
| CC#CCOP(=O)(O)OC + O → CC#CCO + COP(=O)(O)O | 8 | -2 |
| CC#CCOP(=O)(O)OC + ClCl → COP(=O)(O)OCC#CCCl + Cl | -103 | -97 |
| CC#CCOP(=O)(O)OC + ClCl → CC#CC(Cl)OP(=O)(O)OC + Cl | -115 | -114 |
| CC#CCOP(=O)(O)OC + C → CC#CC + COP(=O)(O)OC | 6 | -2 |
| CC#CCOP(=O)(O)OC + [H][H] → CC=CCOP(=O)(O)OC | -171 | -132 |
| C=Cc1ncc(Cc2ccccc2)cn1 + Br → BrCCc1ncc(Cc2ccccc2)cn1 | -62 | -18 |
| C=Cc1ncc(Cc2ccccc2)cn1 + O → OCCc1ncc(Cc2ccccc2)cn1 | -38 | 10 |
| C=Cc1ncc(Cc2ccccc2)cn1 + O → CC(O)c1ncc(Cc2ccccc2)cn1 | -48 | 0 |
| C=Cc1ncc(Cc2ccccc2)cn1 + Cl → CC(Cl)c1ncc(Cc2ccccc2)cn1 | -55 | -10 |
| C=Cc1ncc(Cc2ccccc2)cn1 + Br → CC(Br)c1ncc(Cc2ccccc2)cn1 | -66 | -20 |
| C=Cc1ncc(Cc2ccccc2)cn1 + O[N+](=O)[O-] → C=Cc1ncc(Cc2ccc([N+](=O)[O-])cc2)cn1 + O | -126 | -120 |
| C=Cc1ncc(Cc2ccccc2)cn1 + ClCl → C=Cc1ncc(Cc2ccc(Cl)cc2)cn1 + Cl | -122 | -119 |
| C=Cc1ncc(Cc2ccccc2)cn1 + C → C=C + Cc1ncc(Cc2ccccc2)cn1 | 28 | 20 |
| CC(=O)CC1CCC(C2CCC2)C1 + [H][H] → CC(O)CC1CCC(C2CCC2)C1 | -53 | -14 |
| CC(=O)CC1CCC(C2CCC2)C1 + CN → CN=C(C)CC1CCC(C2CCC2)C1 + O | 2 | 6 |
| CC(=O)CC1CCC(C2CCC2)C1 + C#N → CC(O)(C#N)CC1CCC(C2CCC2)C1 | -40 | 11 |
| CC(=O)CC1CCC(C2CCC2)C1 + [H][H] → CCCCC1CCC(CC(C)=O)C1 | -140 | -112 |
| CC(=O)CC1CCC(C2CCC2)C1 + C → CC + O=CCC1CCC(C2CCC2)C1 | 42 | 39 |
| CC(=O)CC1CCC(C2CCC2)C1 + ClCl → CC(=O)CC1CCC(C2(Cl)CCC2)C1 + Cl | -146 | -140 |
| CC(=O)CC1CCC(C2CCC2)C1 + C → CC=O + CCC1CCC(C2CCC2)C1 | 42 | 35 |
| CC(=O)CC1CCC(C2CCC2)C1 + O → CC(O)(O)CC1CCC(C2CCC2)C1 | -15 | 39 |
| CS(=O)(=O)C1CCOC1=O + ClCl → CS(=O)(=O)C1C(=O)OCC1Cl + Cl | -112 | -110 |
| CS(=O)(=O)C1CCOC1=O + ClCl → CS(=O)(=O)C1(Cl)CCOC1=O + Cl | -102 | -98 |
| CN(CF)C(=O)CBr + N → CN(CF)C(=O)CN + Br | 8 | 9 |
| CN(CF)C(=O)CBr + Cl → CN(CF)C(=O)CCl + Br | 11 | 11 |
| CN(CF)C(=O)CBr + ClCl → O=C(CBr)N(CF)CCl + Cl | -119 | -115 |
| CN(CF)C(=O)CBr + C → CBr + CC(=O)N(C)CF | 1 | -4 |
| CN(CF)C(=O)CBr + C → CCBr + CN(C=O)CF | 13 | 4 |
| CN(CF)C(=O)CBr + ClCl → CN(C(=O)CBr)C(F)Cl + Cl | -118 | -113 |
| CN(CF)C(=O)CBr + O → CNCF + O=C(O)CBr | 19 | 13 |
| N#Cc1ccc[nH]1 + ClCl → N#Cc1cc(Cl)c[nH]1 + Cl | -108 | -106 |
| N#Cc1ccc[nH]1 + ClCl → N#Cc1ccc(Cl)[nH]1 + Cl | -109 | -107 |
| N#Cc1ccc[nH]1 + O[N+](=O)[O-] → N#Cc1cc([N+](=O)[O-])c[nH]1 + O | -115 | -110 |
| N#Cc1ccc[nH]1 + C → C#N + Cc1ccc[nH]1 | 38 | 34 |
| N#Cc1ccc[nH]1 + O → NC(=O)c1ccc[nH]1 | -91 | -45 |
| N#Cc1ccc[nH]1 + O[N+](=O)[O-] → N#Cc1ccc([N+](=O)[O-])[nH]1 + O | -114 | -108 |
| COC1(C=O)CCCC1 + NO → COC1(C=NO)CCCC1 + O | -55 | -51 |
| COC1(C=O)CCCC1 + CO → COC(O)C1(OC)CCCC1 | -57 | -2 |
| COC1(C=O)CCCC1 + C#N → COC1(C(O)C#N)CCCC1 | -64 | -15 |
| COC1(C=O)CCCC1 + ClCl → COC1(C=O)CCC(Cl)C1 + Cl | -129 | -127 |
| COC1(C=O)CCCC1 + O → COC1(C(O)O)CCCC1 | -36 | 13 |
| COC1(C=O)CCCC1 + OO → COC1(C(=O)O)CCCC1 + O | -365 | -359 |
| COC1(C=O)CCCC1 + ClCl → O=CC1(OCCl)CCCC1 + Cl | -131 | -127 |
| COC1(C=O)CCCC1 + [H][H] → COC1(CO)CCCC1 | -78 | -39 |
| FC(Cc1ccccc1)Cc1ccccc1 + C → CC(F)Cc1ccccc1 + Cc1ccccc1 | 12 | -5 |
| FC(Cc1ccccc1)Cc1ccccc1 + C → CCc1ccccc1 + FCCc1ccccc1 | 33 | 16 |
| FC(Cc1ccccc1)Cc1ccccc1 + ClCl → FC(Cc1ccccc1)C(Cl)c1ccccc1 + Cl | -118 | -116 |
| FC(Cc1ccccc1)Cc1ccccc1 + ClCl → FC(Cc1ccccc1)Cc1ccccc1Cl + Cl | -126 | -124 |
| FC(Cc1ccccc1)Cc1ccccc1 + O[N+](=O)[O-] → O=[N+]([O-])c1ccc(CC(F)Cc2ccccc2)cc1 + O | -130 | -123 |
| FC(Cc1ccccc1)Cc1ccccc1 + O[N+](=O)[O-] → O=[N+]([O-])c1ccccc1CC(F)Cc1ccccc1 + O | -121 | -114 |
| FC(Cc1ccccc1)Cc1ccccc1 + ClCl → FC(Cl)(Cc1ccccc1)Cc1ccccc1 + Cl | -132 | -128 |
| FC(Cc1ccccc1)Cc1ccccc1 + ClCl → FC(Cc1ccccc1)Cc1cccc(Cl)c1 + Cl | -124 | -121 |